## Computed effects of one substituent (gas phase, 298.15 K, ±0.02 eV)

### Bond dissociation enthalpy

substituent	molecule	product	bond dissociation enthalpy (eV)
oxiranyl	COC(CC=O)(OC)C1CO1	C[O] + CO[C](CC=O)C1CO1	3.737
methylsulfinyl	COC(CC=O)(OC)S(C)=O	C[O] + CO[C](CC=O)S(C)=O	3.744
isopropenyl	C=C(C)C(CC=O)(OC)OC	C=C(C)[C](CC=O)OC + C[O]	3.342
H	COC(CC=O)OC	C[O] + CO[CH]CC=O	3.806
allyl	C=CCC(CC=O)(OC)OC	C=CC[C](CC=O)OC + C[O]	3.869
amino	COC(N)(CC=O)OC	C[O] + CO[C](N)CC=O	3.864

### Hydrolysis of the C(=O)-N bond with O

substituent	molecule	product	reaction enthalpy (eV)
methylthio	C=CCC(=O)Nc1cccc(SC)c1	C=CCC(=O)O + CSc1cccc(N)c1	0.200
carboxy	C=CCC(=O)Nc1cccc(C(=O)O)c1	C=CCC(=O)O + Nc1cccc(C(=O)O)c1	0.130
nitro	C=CCC(=O)Nc1cccc([N+](=O)[O-])c1	C=CCC(=O)O + Nc1cccc([N+](=O)[O-])c1	0.108
fluoro	C=CCC(=O)Nc1cccc(F)c1	C=CCC(=O)O + Nc1cccc(F)c1	0.117
tert-butyl	C=CCC(=O)Nc1cccc(C(C)(C)C)c1	C=CCC(=O)O + CC(C)(C)c1cccc(N)c1	0.156
dimethylamino	C=CCC(=O)Nc1cccc(N(C)C)c1	C=CCC(=O)O + CN(C)c1cccc(N)c1	0.170
isopropyl	C=CCC(=O)Nc1cccc(C(C)C)c1	C=CCC(=O)O + CC(C)c1cccc(N)c1	0.137
acetyl	C=CCC(=O)Nc1cccc(C(C)=O)c1	C=CCC(=O)O + CC(=O)c1cccc(N)c1	0.135
acetoxy	C=CCC(=O)Nc1cccc(OC(C)=O)c1	C=CCC(=O)O + CC(=O)Oc1cccc(N)c1	0.123
phenyl	C=CCC(=O)Nc1cccc(-c2ccccc2)c1	C=CCC(=O)O + Nc1cccc(-c2ccccc2)c1	0.135
H	C=CCC(=O)Nc1ccccc1	C=CCC(=O)O + Nc1ccccc1	0.130
amino	C=CCC(=O)Nc1cccc(N)c1	C=CCC(=O)O + Nc1cccc(N)c1	0.155
ethyl	C=CCC(=O)Nc1cccc(CC)c1	C=CCC(=O)O + CCc1cccc(N)c1	0.141
methylsulfonyl	C=CCC(=O)Nc1cccc(S(C)(=O)=O)c1	C=CCC(=O)O + CS(=O)(=O)c1cccc(N)c1	0.110
vinyl	C=CCC(=O)Nc1cccc(C=C)c1	C=CCC(=O)O + C=Cc1cccc(N)c1	0.142
aminomethyl	C=CCC(=O)Nc1cccc(CN)c1	C=CCC(=O)O + NCc1cccc(N)c1	0.143
trifluoromethyl	C=CCC(=O)Nc1cccc(C(F)(F)F)c1	C=CCC(=O)O + Nc1cccc(C(F)(F)F)c1	0.112
cyano	C=CCC(=O)Nc1cccc(C#N)c1	C=CCC(=O)O + N#Cc1cccc(N)c1	0.106
methoxycarbonyl	C=CCC(=O)Nc1cccc(C(=O)OC)c1	C=CCC(=O)O + COC(=O)c1cccc(N)c1	0.134
mercapto	C=CCC(=O)Nc1cccc(S)c1	C=CCC(=O)O + Nc1cccc(S)c1	0.137
methyl	C=CCC(=O)Nc1cccc(C)c1	C=CCC(=O)O + Cc1cccc(N)c1	0.138
formyl	C=CCC(=O)Nc1cccc(C=O)c1	C=CCC(=O)O + Nc1cccc(C=O)c1	0.108
chloro	C=CCC(=O)Nc1cccc(Cl)c1	C=CCC(=O)O + Nc1cccc(Cl)c1	0.112
hydroxymethyl	C=CCC(=O)Nc1cccc(CO)c1	C=CCC(=O)O + Nc1cccc(CO)c1	0.132
cyclopropyl	C=CCC(=O)Nc1cccc(C2CC2)c1	C=CCC(=O)O + Nc1cccc(C2CC2)c1	0.134
bromo	C=CCC(=O)Nc1cccc(Br)c1	C=CCC(=O)O + Nc1cccc(Br)c1	0.113
methoxy	C=CCC(=O)Nc1cccc(OC)c1	C=CCC(=O)O + COc1cccc(N)c1	0.160
ethynyl	C#Cc1cccc(NC(=O)CC=C)c1	C#Cc1cccc(N)c1 + C=CCC(=O)O	0.124
hydroxy	C=CCC(=O)Nc1cccc(O)c1	C=CCC(=O)O + Nc1cccc(O)c1	0.153

### Proton affinity

substituent	molecule	product	proton affinity (eV)
ethyl	CCCOC(=O)C(C)N	CCCOC(=[OH+])C(C)N	9.258
ethynyl	C#CCOC(=O)C(C)N	C#CCOC(=[OH+])C(C)N	9.107
carbamoyl	CC(N)C(=O)OCC(N)=O	CC(N)C(=[OH+])OCC(N)=O	9.258
acetoxy	CC(=O)OCOC(=O)C(C)N	CC(=O)OCOC(=[OH+])C(C)N	9.021
methoxycarbonyl	COC(=O)COC(=O)C(C)N	COC(=O)COC(=[OH+])C(C)N	9.206
acetamido	CC(=O)NCOC(=O)C(C)N	CC(=O)NCOC(=[OH+])C(C)N	9.307
H	COC(=O)C(C)N	COC(=[OH+])C(C)N	9.130
benzyl	CC(N)C(=O)OCCc1ccccc1	CC(N)C(=[OH+])OCCc1ccccc1	9.410
tert-butyl	CC(N)C(=O)OCC(C)(C)C	CC(N)C(=[OH+])OCC(C)(C)C	9.296
isopropyl	CC(C)COC(=O)C(C)N	CC(C)COC(=[OH+])C(C)N	9.272
formyl	CC(N)C(=O)OCC=O	CC(N)C(=[OH+])OCC=O	9.121
methylthio	CSCOC(=O)C(C)N	CSCOC(=[OH+])C(C)N	9.204
cyclopropyl	CC(N)C(=O)OCC1CC1	CC(N)C(=[OH+])OCC1CC1	9.292
hydroxy	CC(N)C(=O)OCO	CC(N)C(=[OH+])OCO	9.033
methyl	CCOC(=O)C(C)N	CCOC(=[OH+])C(C)N	9.236
methoxy	COCOC(=O)C(C)N	COCOC(=[OH+])C(C)N	9.216
vinyl	C=CCOC(=O)C(C)N	C=CCOC(=[OH+])C(C)N	9.239
mercapto	CC(N)C(=O)OCS	CC(N)C(=[OH+])OCS	9.071
hydroxymethyl	CC(N)C(=O)OCCO	CC(N)C(=[OH+])OCCO	9.277
acetyl	CC(=O)COC(=O)C(C)N	CC(=O)COC(=[OH+])C(C)N	9.242
phenyl	CC(N)C(=O)OCc1ccccc1	CC(N)C(=[OH+])OCc1ccccc1	9.306